Computed geometry (isolated molecules, Å, at the energy minimum)

28
C10H16ClN
Cl 0.18 2.53 -0.52
C 2.63 0.50 1.08
C -1.70 0.33 -1.97
C -3.33 -0.86 -0.54
C 1.08 -0.92 2.42
H -0.06 1.23 -3.03
H 0.74 -1.09 -0.25
H 0.18 -0.46 -2.64
H 1.69 -0.68 3.29
H 2.75 1.39 0.48
N -4.45 -0.97 -0.30
H 3.19 0.65 2.01
C 0.36 -0.13 0.13
H -2.13 1.28 -1.66
H 3.09 -0.34 0.55
H 1.46 -1.85 2.00
H 0.07 -1.10 2.77
H 0.72 1.11 1.83
C 1.16 0.21 1.40
H -2.24 0.01 -2.86
C -1.91 -0.69 -0.85
C -1.13 -0.29 0.42
C -0.22 0.48 -2.26
H -1.29 -1.04 1.18
H -1.53 0.65 0.79
C 0.59 0.85 -1.02
H 1.64 0.89 -1.28
H -1.54 -1.67 -1.19
SMILES: CC(C)[C@H]1C[C@@H](C#N)CC[C@H]1Cl

32
C13H13NO3S2
H -2.88 0.76 1.83
H -1.79 -0.83 3.09
C 0.58 -1.14 -2.53
C -0.53 1.34 -1.94
H -1.65 -1.68 1.55
C 0.51 0.81 2.49
H 2.63 0.54 2.58
O 0.76 -0.97 0.98
S -0.73 1.83 1.62
H 1.48 0.53 -0.23
H 2.71 -0.55 0.45
O -3.12 1.50 -0.64
H 1.93 -0.06 -3.81
S -2.45 0.28 -0.31
C 1.90 0.91 1.86
C -1.36 -0.77 2.09
N 1.66 -3.44 -3.08
C -0.50 -1.07 -1.65
C 0.14 -0.64 2.21
C 1.17 -2.42 -2.84
C 1.10 0.02 -3.12
C -1.03 0.17 -1.36
C 0.53 1.25 -2.83
H 2.17 1.93 1.59
H 0.93 2.14 -3.29
C 1.78 -0.01 0.66
C -1.92 0.47 1.40
H -1.00 2.28 -1.71
H 0.49 1.05 3.55
H 0.52 -1.30 3.00
O -3.14 -0.98 -0.38
H -0.91 -1.97 -1.21
SMILES: N#Cc1cccc(S(=O)(=O)[C@H]2C[C@H]3OCC[C@H]3S2)c1

32
C13H13NO3S2
C -1.42 0.95 0.01
H 0.29 1.43 2.91
H -1.06 -0.50 3.09
H 3.78 -0.44 -1.41
C -2.30 1.92 -0.74
H -2.12 4.07 -0.27
O 1.59 -1.42 2.88
N -0.39 -3.25 -3.96
S -2.01 -0.52 0.87
O -0.24 -2.93 2.12
H -2.44 1.68 -1.79
C -0.64 -0.36 2.09
C 0.20 -2.78 -3.07
H -3.27 2.01 -0.26
H -0.92 3.51 -1.45
S 0.51 -1.73 1.98
C 0.43 -2.27 -0.69
H -1.82 2.07 1.78
C 0.05 1.02 1.93
H 2.50 -1.46 -3.26
C 0.93 -2.18 -1.99
C 1.14 -1.66 0.33
C -0.95 1.84 1.15
H -0.48 -2.80 -0.48
H 0.97 0.93 1.35
C 2.84 -0.94 -1.21
H -0.55 0.69 -0.59
C -1.48 3.23 -0.55
O -0.50 3.00 0.49
C 2.35 -1.00 0.09
C 2.13 -1.52 -2.25
H 2.89 -0.57 0.92
SMILES: N#Cc1cccc(S(=O)(=O)[C@H]2C[C@H]3OCC[C@@H]3S2)c1

23
C10H7NO5
C 2.63 -0.16 1.58
H 2.59 1.85 0.87
C -1.19 -0.70 -0.14
H -4.52 0.41 -2.10
C 0.80 0.75 0.37
C -1.95 0.45 -0.80
H -3.66 1.90 -2.42
H 0.33 1.58 -0.14
H 2.50 -2.20 2.22
N 3.97 0.01 2.18
H -3.85 0.69 -3.72
O 4.45 -0.95 2.77
C 0.15 -0.48 0.47
O -2.19 1.48 -0.22
O 4.50 1.10 2.06
O -1.69 -0.47 -2.94
H 0.22 -2.49 1.19
O -1.78 -1.76 -0.10
C -2.42 0.19 -2.23
C -3.69 0.84 -2.66
C 0.75 -1.55 1.13
C 2.06 0.91 0.93
C 2.00 -1.40 1.70
SMILES: CC(=O)C(=O)C(=O)c1ccc([N+](=O)[O-])cc1

23
C8H10O5
C 1.63 -2.02 -2.32
H 0.70 0.33 -3.17
H 1.97 -3.84 -2.05
C -3.13 0.48 2.64
H -2.94 -0.56 2.37
O -1.73 1.64 4.17
C -0.72 1.22 2.10
C 0.41 0.87 -0.04
C -1.86 1.16 3.06
H 3.05 -0.51 -2.67
O 1.46 1.37 0.26
O 0.13 0.35 -1.25
C -0.77 0.75 0.86
O 0.66 -2.23 -2.99
H 1.67 1.41 -2.13
O 2.37 -3.01 -1.77
H -3.55 0.97 1.76
H -3.84 0.52 3.45
C 1.19 0.44 -2.21
H -1.65 0.27 0.45
H 0.18 1.70 2.47
C 2.20 -0.66 -2.00
H 2.59 -0.65 -0.99
SMILES: CC(=O)/C=C/C(=O)OCCC(=O)O

14
C4H7NO2
C -0.97 -0.51 -2.22
H -0.94 1.12 1.54
H -0.53 -1.51 -2.23
H -0.69 -0.60 1.91
N 1.03 -0.33 -0.48
H 1.52 0.18 2.62
C -0.16 -0.07 -0.08
C -0.29 0.26 1.37
H 1.41 1.59 1.54
O -1.23 -0.12 -0.87
H -1.92 -0.50 -2.72
H -0.27 0.18 -2.68
C 1.17 0.53 1.66
O 1.88 -0.22 0.65
SMILES: COC1=NOCC1